**Geometry, calculated (gas phase, Å, at the energy minimum)**

39
C14H21N3O
O 0.5932 3.9830 0.3127
C 0.0403 -0.9297 -1.4129
C -0.3553 -3.7737 0.7285
H 2.8657 0.9610 0.0637
N 0.8883 1.2986 -1.8035
H -3.5142 -2.3710 0.9991
C -2.7470 -3.1333 1.1273
N -0.7115 0.2707 2.6644
H -0.8523 -0.7716 -2.0237
N 3.0555 2.8577 -0.7792
C 0.1912 0.7198 0.4778
H 2.3304 2.2442 1.1444
H -1.7619 3.9363 -0.5904
H 1.5934 1.8562 -2.2752
H 1.2886 -0.3070 -3.0495
C 2.3574 1.9248 0.1009
C -0.0664 1.0575 1.8078
C -0.9467 -1.3559 0.8921
C -1.4357 -2.7226 0.4629
H -0.6705 -4.7535 0.3690
C -0.2464 -0.5205 0.0081
H -1.7271 2.1727 -0.9057
H 4.0551 2.7604 -0.6768
H 0.2818 -1.9914 -1.4587
C 0.1433 3.0439 -0.3096
H -1.6180 -2.6856 -0.6129
H -2.6180 -3.3114 2.1944
H 0.5854 -3.5154 0.2428
H -0.1660 -3.8473 1.8001
H 2.8144 3.8049 -0.5192
H -3.1080 -4.0616 0.6851
H 2.1219 -0.4228 -1.4999
H -1.0229 3.2759 -2.0685
C -1.1879 3.1129 -1.0047
C 0.9204 1.7166 -0.4052
H -1.6704 -1.5205 2.9083
C 1.1834 -0.1155 -1.9828
H 0.2550 2.0180 2.1942
C -1.1385 -0.9048 2.1946
SMILES: CC(=O)[C@]1(CN)NCCc2c(C(C)C)cncc21

44
C14H22ClN3O4
H 1.2672 -2.2771 -3.7504
H -2.4430 3.6873 1.1779
H -2.2399 2.1285 0.4053
H 1.2560 -4.0283 1.9139
H -0.2517 2.1278 1.7506
H 2.3890 -1.4685 0.7493
H 0.7578 1.7469 -1.7505
C -0.3727 2.9955 1.1018
O -2.5145 -3.6245 0.2270
C 1.4498 -1.8224 0.3226
Cl -1.6203 -1.2422 -1.9541
C -0.1072 4.0199 -1.0178
C -0.9562 -1.9553 0.6461
H 1.5751 3.2232 0.1277
O -0.9393 -2.4778 3.6419
N -0.0489 -3.5127 3.3193
H 1.6357 -2.7668 -0.1830
C -1.7913 3.1140 0.5206
C -1.6187 3.7841 -0.8633
C -0.6930 -0.9259 -0.4670
C 1.3704 -2.3593 -2.6726
H 0.2328 3.9546 -2.0517
H -1.9802 3.1237 -1.6487
H 0.3662 -1.1719 2.0774
C 0.5382 2.9648 -0.1256
C 0.3799 -2.0272 1.3974
H 0.1660 5.0072 -0.6431
H -2.1761 4.7160 -0.9396
H 0.6095 -3.0154 -2.2622
H -1.3284 -2.7901 4.4619
H -1.7898 -1.6727 1.2779
N 0.4515 1.6657 -0.7895
H 1.0634 0.6745 0.9193
C 0.8508 -0.7798 -0.6392
H -1.0619 0.0410 -0.1347
H -0.1272 3.8775 1.6958
H 2.3482 -2.7941 -2.4552
C 0.5624 -3.2600 2.2286
C 1.3325 -0.9738 -2.0840
O -0.4818 -3.9721 -0.4383
N -1.3508 -3.2972 0.1004
C 1.2404 0.6283 -0.1582
O 1.7308 -0.0225 -2.7220
H 2.3194 0.7572 -0.3120
SMILES: CC(=O)[C@]1(CNC2CCCC2)C[C@H](/C=N\O)[C@H]([N+](=O)[O-])[C@@H]1Cl

44
C14H22ClN3O4
H 0.2350 -3.3285 -4.1841
C -0.6092 0.6352 0.5743
H 1.0654 -1.4089 -2.5212
H 0.2653 2.1602 3.0956
H 1.3648 1.4648 0.3935
C 1.5057 -4.1687 -2.6278
H 1.3427 -1.0176 -0.0971
O 2.8557 4.9174 2.6123
N -1.2723 4.2473 1.3088
C 0.3220 2.4187 2.0432
H -2.8322 -1.6963 1.9972
C 0.6899 1.1727 1.2033
N 1.9162 3.9373 2.9366
H 1.5072 -3.6331 -0.5133
C -1.3878 -0.1974 1.6098
H 1.5815 3.9058 0.9086
C -0.5019 -2.8362 -2.2191
N 0.4535 -1.2985 -0.4941
H 3.1996 5.1699 3.4721
H 1.5368 -5.1937 -2.2641
H -3.0018 -0.9208 0.4011
C 1.3340 3.5059 1.8894
H 2.2809 -4.0781 -3.3863
H -1.6938 -2.0722 0.6725
C 0.1178 -3.8170 -3.2166
C 1.7326 -3.1705 -1.4760
C -0.3573 -0.1145 -0.7262
H 2.7552 -2.7960 -1.4341
H -0.8552 2.4679 -0.5246
C 0.7095 -2.0630 -1.7075
H -1.3070 -0.4241 -1.1643
O -0.8503 4.6867 0.2473
O -1.2608 0.0635 2.7881
C -1.1142 2.7818 1.5696
H -0.5045 -4.6952 -3.3749
O -1.7751 4.9117 2.1970
H -0.9460 -3.3699 -1.3750
H 0.1083 0.5824 -1.4410
Cl -3.0577 1.8353 -0.1153
H -1.8404 2.5479 2.3398
C -2.2974 -1.2962 1.1416
C -1.3352 1.9646 0.3133
H -1.2702 -2.2078 -2.6684
H 1.1908 0.4271 1.8161
SMILES: CC(=O)[C@]1(CNC2CCCC2)C[C@@H](/C=N/O)[C@@H]([N+](=O)[O-])[C@@H]1Cl